# Calculated electron affinities of radicals (isolated molecules, 298.15 K, ±1.9 kJ/mol)

radical: anion; electron affinity (kJ/mol)
Nc1nnc(N[O])s1: Nc1nnc(N[O-])s1; 151.9
[NH]c1nnc(O)[nH]1: [NH-]c1nnc(O)[nH]1; 173.3
Nc1nnc([N]O)s1: Nc1nnc([N-]O)s1; 190.3
[NH]c1nn[nH]n1: [NH-]c1nn[nH]n1; 203.0
Nc1nncnc1N[O]: Nc1nncnc1N[O-]; 207.4
Nc1nnc([O])[nH]1: Nc1nnc([O-])[nH]1; 209.6
[NH]c1ncon1: [NH-]c1ncon1; 221.8
[NH]c1nnn(B(O)O)n1: [NH-]c1nnn(B(O)O)n1; 227.1
[NH]c1nnc(NO)s1: [NH-]c1nnc(NO)s1; 229.1
NC1=NN=C(O)[N]1: Nc1nnc(O)[n-]1; 231.2
[NH]c1nsnc1O: [NH-]c1nsnc1O; 239.2
Nc1nsnc1[O]: Nc1nsnc1[O-]; 250.4
[NH]c1nnccc1S: [NH-]c1nnccc1S; 250.8
[NH]c1ncnn1C(F)F: [NH-]c1ncnn1C(F)F; 251.4
Nc1nncnc1[N]O: Nc1nncnc1[N-]O; 257.8
[NH]c1nncnc1NO: [NH-]c1nncnc1NO; 267.0
[NH]c1nncnc1O: [NH-]c1nncnc1O; 281.6
Nc1nnccc1[S]: Nc1nnccc1[S-]; 289.8
[NH]c1nncc(F)n1: [NH-]c1nncc(F)n1; 298.8
NC1=N[N]N=N1: Nc1nn[n-]n1; 312.9
[NH]c1nnc(C(=O)O)s1: [NH-]c1nnc(C(=O)O)s1; 317.1
Nc1nncnc1[O]: Nc1nncnc1[O-]; 318.6
Nc1nnn(B([O])O)n1: Nc1nnn(B([O-])O)n1; 386.4
Nc1nnc(C([O])=O)s1: Nc1nnc(C(=O)[O-])s1; 393.1